Calculated enthalpies of isomers of C7H9F3O2 (gas phase, 298.15 K, from a machine-learned potential, ±0.9 kJ/mol)

isomer: ΔH relative to the lowest isomer listed (kJ/mol)
COCCC(=O)/C=C/C(F)(F)F: 0.0
COCCC(=O)/C=C\C(F)(F)F: 19.8